Computed effects of one substituent (gas phase, 298.15 K, ±0.5 kcal/mol)

Hydration of the carbonyl group with O

substituent	molecule	product	reaction enthalpy (kcal/mol)
hydroxy	COc1ccc(CC(=O)CO)cc1	COc1ccc(CC(O)(O)CO)cc1	-7.8
acetoxy	COc1ccc(CC(=O)COC(C)=O)cc1	COc1ccc(CC(O)(O)COC(C)=O)cc1	-7.7
cyclopropyl	COc1ccc(CC(=O)CC2CC2)cc1	COc1ccc(CC(O)(O)CC2CC2)cc1	-7.4
H	COc1ccc(CC(C)=O)cc1	COc1ccc(CC(C)(O)O)cc1	-6.9
hydroxymethyl	COc1ccc(CC(=O)CCO)cc1	COc1ccc(CC(O)(O)CCO)cc1	-6.4
methyl	CCC(=O)Cc1ccc(OC)cc1	CCC(O)(O)Cc1ccc(OC)cc1	-6.3

Imine formation with methylamine with CN

substituent	molecule	product	reaction enthalpy (kcal/mol)
trifluoromethoxy	O=C(COC(F)(F)F)c1ccco1	CN=C(COC(F)(F)F)c1ccco1 + O	-2.6
benzyl	O=C(CCc1ccccc1)c1ccco1	CN=C(CCc1ccccc1)c1ccco1 + O	-1.2
4-methylphenyl	Cc1ccc(CC(=O)c2ccco2)cc1	CN=C(Cc1ccc(C)cc1)c1ccco1 + O	-0.4
chloromethyl	O=C(CCCl)c1ccco1	CN=C(CCCl)c1ccco1 + O	-0.4
H	CC(=O)c1ccco1	CN=C(C)c1ccco1 + O	-0.2
cyclobutyl	O=C(CC1CCC1)c1ccco1	CN=C(CC1CCC1)c1ccco1 + O	0.3

Proton affinity

substituent	molecule	product	proton affinity (kcal/mol)
cyano	N#CCC(=O)Nc1cccc(O)c1	N#CCC(=[OH+])Nc1cccc(O)c1	201.6
nitro	O=C(C[N+](=O)[O-])Nc1cccc(O)c1	O=[N+]([O-])CC(=[OH+])Nc1cccc(O)c1	202.6
trifluoromethyl	O=C(CC(F)(F)F)Nc1cccc(O)c1	Oc1cccc(NC(=[OH+])CC(F)(F)F)c1	204.8
chloro	O=C(CCl)Nc1cccc(O)c1	Oc1cccc(NC(=[OH+])CCl)c1	205.5
bromo	O=C(CBr)Nc1cccc(O)c1	Oc1cccc(NC(=[OH+])CBr)c1	206.5
fluoro	O=C(CF)Nc1cccc(O)c1	Oc1cccc(NC(=[OH+])CF)c1	207.7
methylsulfonyl	CS(=O)(=O)CC(=O)Nc1cccc(O)c1	CS(=O)(=O)CC(=[OH+])Nc1cccc(O)c1	210.1
mercapto	O=C(CS)Nc1cccc(O)c1	Oc1cccc(NC(=[OH+])CS)c1	211.3
ethynyl	C#CCC(=O)Nc1cccc(O)c1	C#CCC(=[OH+])Nc1cccc(O)c1	211.8
formyl	O=CCC(=O)Nc1cccc(O)c1	O=CCC(=[OH+])Nc1cccc(O)c1	212.5
methoxy	COCC(=O)Nc1cccc(O)c1	COCC(=[OH+])Nc1cccc(O)c1	213.2
methylthio	CSCC(=O)Nc1cccc(O)c1	CSCC(=[OH+])Nc1cccc(O)c1	213.8
carboxy	O=C(O)CC(=O)Nc1cccc(O)c1	O=C(O)CC(=[OH+])Nc1cccc(O)c1	214.0
hydroxy	O=C(CO)Nc1cccc(O)c1	OCC(=[OH+])Nc1cccc(O)c1	214.3
vinyl	C=CCC(=O)Nc1cccc(O)c1	C=CCC(=[OH+])Nc1cccc(O)c1	214.6
H	CC(=O)Nc1cccc(O)c1	CC(=[OH+])Nc1cccc(O)c1	214.6
acetoxy	CC(=O)OCC(=O)Nc1cccc(O)c1	CC(=O)OCC(=[OH+])Nc1cccc(O)c1	215.2
methyl	CCC(=O)Nc1cccc(O)c1	CCC(=[OH+])Nc1cccc(O)c1	215.5
tert-butyl	CC(C)(C)CC(=O)Nc1cccc(O)c1	CC(C)(C)CC(=[OH+])Nc1cccc(O)c1	216.2
phenyl	O=C(Cc1ccccc1)Nc1cccc(O)c1	Oc1cccc(NC(=[OH+])Cc2ccccc2)c1	216.3
ethyl	CCCC(=O)Nc1cccc(O)c1	CCCC(=[OH+])Nc1cccc(O)c1	216.5
acetyl	CC(=O)CC(=O)Nc1cccc(O)c1	CC(=O)CC(=[OH+])Nc1cccc(O)c1	216.7
cyclopropyl	O=C(CC1CC1)Nc1cccc(O)c1	Oc1cccc(NC(=[OH+])CC2CC2)c1	216.9
methoxycarbonyl	COC(=O)CC(=O)Nc1cccc(O)c1	COC(=O)CC(=[OH+])Nc1cccc(O)c1	217.1
isopropyl	CC(C)CC(=O)Nc1cccc(O)c1	CC(C)CC(=[OH+])Nc1cccc(O)c1	217.3
benzyl	O=C(CCc1ccccc1)Nc1cccc(O)c1	Oc1cccc(NC(=[OH+])CCc2ccccc2)c1	218.3
amino	NCC(=O)Nc1cccc(O)c1	NCC(=[OH+])Nc1cccc(O)c1	218.5
hydroxymethyl	O=C(CCO)Nc1cccc(O)c1	OCCC(=[OH+])Nc1cccc(O)c1	219.1
carbamoyl	NC(=O)CC(=O)Nc1cccc(O)c1	NC(=O)CC(=[OH+])Nc1cccc(O)c1	219.2
acetamido	CC(=O)NCC(=O)Nc1cccc(O)c1	CC(=O)NCC(=[OH+])Nc1cccc(O)c1	220.3
aminomethyl	NCCC(=O)Nc1cccc(O)c1	NCCC(=[OH+])Nc1cccc(O)c1	227.0